## Electron affinities of radicals (computed, gas phase, 298.15 K, from a machine-learned potential, ±0.6 kcal/mol)

{"radical": "[NH]C(NC(=O)c1ccccc1)C1CC1", "anion": "[NH-]C(NC(=O)c1ccccc1)C1CC1", "electron_affinity_kcal_per_mol": 40.0}
{"radical": "NC([N]C(=O)c1ccccc1)C1CC1", "anion": "NC([N-]C(=O)c1ccccc1)C1CC1", "electron_affinity_kcal_per_mol": 70.7}